Calculated conformers (gas phase, atoms numbered as in the SMILES, hydrogens last, ±0.004 eV)

C=C(O)/C=C\N(C)C:

{"conformer": "1", "shape": "C1-C2-O3-H11 180°; C1-C2-C4-C5 180°; C4-C5-N6-C7 119°", "relative_energy_ev": 0.000}
{"conformer": "2", "shape": "C1-C2-O3-H11 3°; C1-C2-C4-C5 27°; C4-C5-N6-C7 -179°", "relative_energy_ev": 0.245}
{"conformer": "3", "shape": "C1-C2-O3-H11 -6°; C1-C2-C4-C5 -49°; C4-C5-N6-C7 -9°", "relative_energy_ev": 0.259}

CN(c1cnns1)[C@@]1(OC[C@@H]2CN2)C[C@@H]([N+](=O)[O-])[C@H](Cl)N1:

{"conformer": "1", "shape": "C1-N2-C3-C4 -10°; C1-N2-C8-O9 164°; N2-C8-O9-C10 -62°; C8-O9-C10-C11 -99°; O9-C10-C11-C12 156°; hydrogen bond N21-H···N13 1.98 Å", "relative_energy_ev": 0.000}
{"conformer": "2", "shape": "C1-N2-C3-C4 164°; C1-N2-C8-O9 167°; N2-C8-O9-C10 -62°; C8-O9-C10-C11 179°; O9-C10-C11-C12 141°", "relative_energy_ev": 0.385}
{"conformer": "3", "shape": "C1-N2-C3-C4 -91°; C1-N2-C8-O9 54°; N2-C8-O9-C10 61°; C8-O9-C10-C11 123°; O9-C10-C11-C12 22°", "relative_energy_ev": 0.393}

CN(c1cnns1)[C@@]1(OC[C@@H]2CN2)C[C@H]([N+](=O)[O-])[C@@H](Cl)N1:

{"conformer": "1", "shape": "C1-N2-C3-C4 -153°; C1-N2-C8-O9 82°; N2-C8-O9-C10 175°; C8-O9-C10-C11 -123°; O9-C10-C11-C12 143°", "relative_energy_ev": 0.000}
{"conformer": "2", "shape": "C1-N2-C3-C4 -12°; C1-N2-C8-O9 165°; N2-C8-O9-C10 -67°; C8-O9-C10-C11 177°; O9-C10-C11-C12 -98°", "relative_energy_ev": 0.078}
{"conformer": "3", "shape": "C1-N2-C3-C4 -88°; C1-N2-C8-O9 52°; N2-C8-O9-C10 59°; C8-O9-C10-C11 -163°; O9-C10-C11-C12 150°", "relative_energy_ev": 0.102}
{"conformer": "4", "shape": "C1-N2-C3-C4 84°; C1-N2-C8-O9 68°; N2-C8-O9-C10 172°; C8-O9-C10-C11 160°; O9-C10-C11-C12 -91°", "relative_energy_ev": 0.137}
{"conformer": "5", "shape": "C1-N2-C3-C4 -12°; C1-N2-C8-O9 166°; N2-C8-O9-C10 -66°; C8-O9-C10-C11 172°; O9-C10-C11-C12 143°", "relative_energy_ev": 0.150}